A distorted molecule, calculated positions (Å), displacements from the relaxed shape (Å), forces (eV/Å, ±0.009) and work on the way back, half of force times distance (eV). Atoms in the order of the SMILES, hydrogens last

C#C[C@H]1O[C@@H]1c1ccc(Cl)cc1

{"atoms": ["C", "C", "C", "O", "C", "C", "C", "C", "C", "Cl", "C", "C", "H", "H", "H", "H", "H", "H", "H"],
 "positions": [[-1.017, 3.521, -2.787], [-1.064, 2.665, -1.94], [-1.101, 1.647, -0.92], [-1.919, 0.502, -1.177], [-0.507, 0.316, -1.15], [0.052, -0.483, -0.034], [-0.769, -0.676, 1.13], [-0.147, -1.433, 2.177], [1.143, -1.937, 2.06], [1.822, -2.847, 3.365], [1.893, -1.732, 0.91], [1.338, -1.006, -0.135], [-0.984, 4.273, -3.536], [-1.143, 2.0, 0.103], [-0.063, 0.148, -2.126], [-1.698, -0.326, 1.191], [-0.717, -1.619, 3.075], [2.89, -2.14, 0.837], [1.913, -0.848, -1.04]],
 "displacements": [[0.0, 0.0, 0.0], [0.0, 0.0, 0.0], [0.0, 0.0, 0.0], [0.0, 0.0, 0.0], [0.0, 0.0, 0.0], [0.0, 0.0, 0.0], [-0.08, 0.03, 0.005], [0.0, 0.0, 0.0], [0.0, 0.0, 0.0], [0.0, 0.0, 0.0], [0.0, 0.0, 0.0], [0.0, 0.0, 0.0], [0.0, 0.0, 0.0], [0.0, 0.0, 0.0], [0.0, 0.0, 0.0], [0.0, 0.0, 0.0], [0.0, 0.0, 0.0], [0.0, 0.0, 0.0], [0.0, 0.0, 0.0]],
 "forces": [[-0.004, -0.013, 0.015], [0.001, 0.002, -0.004], [0.011, 0.035, -0.028], [-0.011, -0.027, 0.018], [0.151, -0.007, -0.172], [-1.446, 0.219, 0.83], [6.541, -2.553, -0.352], [-1.297, 0.875, -0.727], [-0.189, 0.176, -0.203], [-0.027, 0.011, 0.009], [0.004, -0.011, 0.03], [-0.207, -0.002, 0.207], [0.0, 0.009, -0.006], [0.005, 0.006, 0.011], [-0.023, 0.023, 0.002], [-3.562, 1.328, 0.244], [0.085, -0.083, 0.111], [0.014, -0.008, -0.001], [-0.048, 0.017, 0.018]],
 "work": [[0.0], [0.0], [0.0], [0.0], [0.0], [0.0], [0.301], [0.0], [0.0], [0.0], [0.0], [0.0], [0.0], [0.0], [0.0], [0.0], [0.0], [0.0], [0.0]]}

Sum of the work: 0.301 eV. Energy above the relaxed shape: 0.292 eV